Proton affinities, calculated (gas phase, 298.15 K, from a machine-learned potential, ±0.4 kcal/mol):

**Oc1cnc(O)cn1**

ion formed	atom	proton affinity (kcal/mol)
Oc1c[nH+]c(O)cn1	N	207.5
Oc1cnc([OH2+])cn1	O	170.8

**C=CCC(O)CN**

ion formed	atom	proton affinity (kcal/mol)
C=CCC(O)C[NH3+]	N	225.0

**CNc1nonc1NN**

ion formed	atom	proton affinity (kcal/mol)
CNc1[nH+]onc1NN	N	213.4
CNc1no[nH+]c1NN	N	210.6
C[NH2+]c1nonc1NN	N	207.9
CNc1nonc1N[NH3+]	N	200.8
CNc1nonc1[NH2+]N	N	194.7

**C=CC(O)COC**

ion formed	atom	proton affinity (kcal/mol)
C=CC(O)C[OH+]C	O	200.5
C=CC([OH2+])COC	O	198.8

**Oc1cc(Br)no1**

ion formed	atom	proton affinity (kcal/mol)
Oc1cc(Br)[nH+]o1	N	202.5
[OH2+]c1cc(Br)no1	O	151.4

**C=C(C)C(C)=CO**

ion formed	atom	proton affinity (kcal/mol)
C=C(C)C(C)=C[OH2+]	O	185.4